**Enthalpies of homolysis (computed, gas phase, 298.15 K, ±2 kJ/mol)**

**CCCOc1cccc(C(=O)O)c1**

{"bond": "C-O", "radicals_formed": "[CH2]CC + [O]c1cccc(C(=O)O)c1", "enthalpy_of_homolysis_kj_per_mol": 291.2}
{"bond": "C-C", "radicals_formed": "[CH2]C (ethyl radical) + [CH2]Oc1cccc(C(=O)O)c1", "enthalpy_of_homolysis_kj_per_mol": 370.2}
{"bond": "C-C", "radicals_formed": "[CH3] (methyl radical) + [CH2]COc1cccc(C(=O)O)c1", "enthalpy_of_homolysis_kj_per_mol": 380.0}
{"bond": "C-H", "radicals_formed": "CC[CH]Oc1cccc(C(=O)O)c1 + [H] (hydrogen atom)", "enthalpy_of_homolysis_kj_per_mol": 406.0}
{"bond": "C-H", "radicals_formed": "C[CH]COc1cccc(C(=O)O)c1 + [H] (hydrogen atom)", "enthalpy_of_homolysis_kj_per_mol": 418.6}
{"bond": "C-H", "radicals_formed": "[CH2]CCOc1cccc(C(=O)O)c1 + [H] (hydrogen atom)", "enthalpy_of_homolysis_kj_per_mol": 425.5}
{"bond": "C-O", "radicals_formed": "CCC[O] + O=C(O)c1c[c]ccc1", "enthalpy_of_homolysis_kj_per_mol": 430.3}
{"bond": "C-C", "radicals_formed": "CCCOc1c[c]ccc1 + O=[C]O", "enthalpy_of_homolysis_kj_per_mol": 448.0}
{"bond": "O-H", "radicals_formed": "CCCOc1cccc(C([O])=O)c1 + [H] (hydrogen atom)", "enthalpy_of_homolysis_kj_per_mol": 457.7}
{"bond": "C-O", "radicals_formed": "CCCOc1cccc([C]=O)c1 + [OH] (hydroxyl radical)", "enthalpy_of_homolysis_kj_per_mol": 458.0}
{"bond": "C-H", "radicals_formed": "CCCOc1c[c]cc(C(=O)O)c1 + [H] (hydrogen atom)", "enthalpy_of_homolysis_kj_per_mol": 472.6}
{"bond": "C-H", "radicals_formed": "CCCOc1[c]ccc(C(=O)O)c1 + [H] (hydrogen atom)", "enthalpy_of_homolysis_kj_per_mol": 474.2}
{"bond": "C-H", "radicals_formed": "CCCOc1[c]c(C(=O)O)ccc1 + [H] (hydrogen atom)", "enthalpy_of_homolysis_kj_per_mol": 477.2}
{"bond": "C-H", "radicals_formed": "CCCOc1cc[c]c(C(=O)O)c1 + [H] (hydrogen atom)", "enthalpy_of_homolysis_kj_per_mol": 480.3}

**c1cc(C2CO2)sc1C1CCC1**

{"bond": "C-H", "radicals_formed": "c1cc(C2CO2)sc1[C]1CCC1 + [H] (hydrogen atom)", "enthalpy_of_homolysis_kj_per_mol": 348.9}
{"bond": "C-H", "radicals_formed": "c1cc(C2CCC2)sc1[C]1CO1 + [H] (hydrogen atom)", "enthalpy_of_homolysis_kj_per_mol": 395.7}
{"bond": "C-H", "radicals_formed": "[CH]1CCC1c1ccc(C2CO2)s1 + [H] (hydrogen atom)", "enthalpy_of_homolysis_kj_per_mol": 420.1}
{"bond": "C-H", "radicals_formed": "[CH]1CC(c2ccc(C3CO3)s2)C1 + [H] (hydrogen atom)", "enthalpy_of_homolysis_kj_per_mol": 420.6}
{"bond": "C-H", "radicals_formed": "[CH]1OC1c1ccc(C2CCC2)s1 + [H] (hydrogen atom)", "enthalpy_of_homolysis_kj_per_mol": 433.2}
{"bond": "C-C", "radicals_formed": "[c]1ccc(C2CO2)s1 + [CH]1CCC1", "enthalpy_of_homolysis_kj_per_mol": 456.0}
{"bond": "C-C", "radicals_formed": "[c]1ccc(C2CCC2)s1 + [CH]1CO1", "enthalpy_of_homolysis_kj_per_mol": 473.1}
{"bond": "C-H", "radicals_formed": "[c]1cc(C2CO2)sc1C1CCC1 + [H] (hydrogen atom)", "enthalpy_of_homolysis_kj_per_mol": 482.0}
{"bond": "C-H", "radicals_formed": "[c]1cc(C2CCC2)sc1C1CO1 + [H] (hydrogen atom)", "enthalpy_of_homolysis_kj_per_mol": 484.1}

**CC#CCC(O)C(O)Cl**

{"bond": "C-C", "radicals_formed": "[CH2]C#CC + O[CH]C(O)Cl", "enthalpy_of_homolysis_kj_per_mol": 317.0}
{"bond": "C-Cl", "radicals_formed": "CC#CCC(O)[CH]O + [Cl] (chlorine atom)", "enthalpy_of_homolysis_kj_per_mol": 357.9}
{"bond": "C-C", "radicals_formed": "CC#CC[CH]O + O[CH]Cl", "enthalpy_of_homolysis_kj_per_mol": 365.4}
{"bond": "C-H", "radicals_formed": "CC#C[CH]C(O)C(O)Cl + [H] (hydrogen atom)", "enthalpy_of_homolysis_kj_per_mol": 378.0}
{"bond": "C-H", "radicals_formed": "[CH2]C#CCC(O)C(O)Cl + [H] (hydrogen atom)", "enthalpy_of_homolysis_kj_per_mol": 381.7}
{"bond": "C-H", "radicals_formed": "CC#CC[C](O)C(O)Cl + [H] (hydrogen atom)", "enthalpy_of_homolysis_kj_per_mol": 393.3}
{"bond": "C-H", "radicals_formed": "CC#CCC(O)[C](O)Cl + [H] (hydrogen atom)", "enthalpy_of_homolysis_kj_per_mol": 404.8}
{"bond": "C-O", "radicals_formed": "CC#CC[CH]C(O)Cl + [OH] (hydroxyl radical)", "enthalpy_of_homolysis_kj_per_mol": 412.6}
{"bond": "C-O", "radicals_formed": "CC#CCC(O)[CH]Cl + [OH] (hydroxyl radical)", "enthalpy_of_homolysis_kj_per_mol": 415.2}
{"bond": "O-H", "radicals_formed": "CC#CCC(O)C([O])Cl + [H] (hydrogen atom)", "enthalpy_of_homolysis_kj_per_mol": 448.1}
{"bond": "O-H", "radicals_formed": "CC#CCC([O])C(O)Cl + [H] (hydrogen atom)", "enthalpy_of_homolysis_kj_per_mol": 454.1}
{"bond": "C-C", "radicals_formed": "[C]#CC + [CH2]C(O)C(O)Cl", "enthalpy_of_homolysis_kj_per_mol": 526.1}
{"bond": "C-C", "radicals_formed": "[CH3] (methyl radical) + [C]#CCC(O)C(O)Cl", "enthalpy_of_homolysis_kj_per_mol": 527.4}

**Nc1ccccc1F**

{"bond": "N-H", "radicals_formed": "[NH]c1ccccc1F + [H] (hydrogen atom)", "enthalpy_of_homolysis_kj_per_mol": 379.8}
{"bond": "C-N", "radicals_formed": "[NH2] (amino radical) + Fc1[c]cccc1", "enthalpy_of_homolysis_kj_per_mol": 444.1}
{"bond": "C-H", "radicals_formed": "Nc1c[c]ccc1F + [H] (hydrogen atom)", "enthalpy_of_homolysis_kj_per_mol": 473.8}
{"bond": "C-H", "radicals_formed": "Nc1[c]cccc1F + [H] (hydrogen atom)", "enthalpy_of_homolysis_kj_per_mol": 474.9}
{"bond": "C-H", "radicals_formed": "Nc1cc[c]cc1F + [H] (hydrogen atom)", "enthalpy_of_homolysis_kj_per_mol": 476.5}
{"bond": "C-H", "radicals_formed": "Nc1ccc[c]c1F + [H] (hydrogen atom)", "enthalpy_of_homolysis_kj_per_mol": 480.8}
{"bond": "C-F", "radicals_formed": "Nc1[c]cccc1 + [F] (fluorine atom)", "enthalpy_of_homolysis_kj_per_mol": 530.3}

**COCNC(=O)c1cccc(C(C)C)c1**

{"bond": "C-C", "radicals_formed": "C[CH]c1cccc(C(=O)NCOC)c1 + [CH3] (methyl radical)", "enthalpy_of_homolysis_kj_per_mol": 321.1}
{"bond": "C-O", "radicals_formed": "C[O] (methoxy radical) + [CH2]NC(=O)c1cccc(C(C)C)c1", "enthalpy_of_homolysis_kj_per_mol": 343.9}
{"bond": "C-O", "radicals_formed": "[CH3] (methyl radical) + CC(C)c1cccc(C(=O)NC[O])c1", "enthalpy_of_homolysis_kj_per_mol": 353.5}
{"bond": "C-H", "radicals_formed": "COCNC(=O)c1cccc([C](C)C)c1 + [H] (hydrogen atom)", "enthalpy_of_homolysis_kj_per_mol": 363.4}
{"bond": "C-H", "radicals_formed": "CO[CH]NC(=O)c1cccc(C(C)C)c1 + [H] (hydrogen atom)", "enthalpy_of_homolysis_kj_per_mol": 394.0}
{"bond": "C-N", "radicals_formed": "[CH2]OC + CC(C)c1cccc(C([NH])=O)c1", "enthalpy_of_homolysis_kj_per_mol": 395.9}
{"bond": "C-N", "radicals_formed": "COC[NH] + CC(C)c1cccc([C]=O)c1", "enthalpy_of_homolysis_kj_per_mol": 404.3}
{"bond": "C-H", "radicals_formed": "[CH2]OCNC(=O)c1cccc(C(C)C)c1 + [H] (hydrogen atom)", "enthalpy_of_homolysis_kj_per_mol": 405.1}
{"bond": "C-C", "radicals_formed": "COCN[C]=O + CC(C)c1c[c]ccc1", "enthalpy_of_homolysis_kj_per_mol": 422.9}
{"bond": "C-C", "radicals_formed": "COCNC(=O)c1c[c]ccc1 + C[CH]C (isopropyl radical)", "enthalpy_of_homolysis_kj_per_mol": 423.8}
{"bond": "C-H", "radicals_formed": "[CH2]C(C)c1cccc(C(=O)NCOC)c1 + [H] (hydrogen atom)", "enthalpy_of_homolysis_kj_per_mol": 425.4}
{"bond": "N-H", "radicals_formed": "COC[N]C(=O)c1cccc(C(C)C)c1 + [H] (hydrogen atom)", "enthalpy_of_homolysis_kj_per_mol": 448.8}
{"bond": "C-H", "radicals_formed": "COCNC(=O)c1[c]c(C(C)C)ccc1 + [H] (hydrogen atom)", "enthalpy_of_homolysis_kj_per_mol": 460.8}
{"bond": "C-H", "radicals_formed": "COCNC(=O)c1[c]ccc(C(C)C)c1 + [H] (hydrogen atom)", "enthalpy_of_homolysis_kj_per_mol": 463.9}
{"bond": "C-H", "radicals_formed": "COCNC(=O)c1cc[c]c(C(C)C)c1 + [H] (hydrogen atom)", "enthalpy_of_homolysis_kj_per_mol": 469.9}
{"bond": "C-H", "radicals_formed": "COCNC(=O)c1c[c]cc(C(C)C)c1 + [H] (hydrogen atom)", "enthalpy_of_homolysis_kj_per_mol": 471.6}

**CCC1CCC(C(C)C)CC1**

{"bond": "C-C", "radicals_formed": "CCC1CC[CH]CC1 + C[CH]C (isopropyl radical)", "enthalpy_of_homolysis_kj_per_mol": 357.9}
{"bond": "C-C", "radicals_formed": "C[CH]C1CCC(CC)CC1 + [CH3] (methyl radical)", "enthalpy_of_homolysis_kj_per_mol": 363.7}
{"bond": "C-C", "radicals_formed": "[CH2]C (ethyl radical) + CC(C)C1CC[CH]CC1", "enthalpy_of_homolysis_kj_per_mol": 367.6}
{"bond": "C-C", "radicals_formed": "[CH3] (methyl radical) + [CH2]C1CCC(C(C)C)CC1", "enthalpy_of_homolysis_kj_per_mol": 372.9}
{"bond": "C-H", "radicals_formed": "CCC1CCC([C](C)C)CC1 + [H] (hydrogen atom)", "enthalpy_of_homolysis_kj_per_mol": 403.1}
{"bond": "C-H", "radicals_formed": "CCC1CC[C](C(C)C)CC1 + [H] (hydrogen atom)", "enthalpy_of_homolysis_kj_per_mol": 405.6}
{"bond": "C-H", "radicals_formed": "CC[C]1CCC(C(C)C)CC1 + [H] (hydrogen atom)", "enthalpy_of_homolysis_kj_per_mol": 407.7}
{"bond": "C-H", "radicals_formed": "CCC1C[CH]C(C(C)C)CC1 + [H] (hydrogen atom)", "enthalpy_of_homolysis_kj_per_mol": 412.2}
{"bond": "C-H", "radicals_formed": "C[CH]C1CCC(C(C)C)CC1 + [H] (hydrogen atom)", "enthalpy_of_homolysis_kj_per_mol": 412.7}
{"bond": "C-H", "radicals_formed": "CCC1[CH]CC(C(C)C)CC1 + [H] (hydrogen atom)", "enthalpy_of_homolysis_kj_per_mol": 413.2}
{"bond": "C-H", "radicals_formed": "[CH2]CC1CCC(C(C)C)CC1 + [H] (hydrogen atom)", "enthalpy_of_homolysis_kj_per_mol": 422.4}
{"bond": "C-H", "radicals_formed": "[CH2]C(C)C1CCC(CC)CC1 + [H] (hydrogen atom)", "enthalpy_of_homolysis_kj_per_mol": 423.8}

**C=CC(OC(C)=O)P(C)C**

{"bond": "C-P", "radicals_formed": "C=C[CH]OC(C)=O + C[P]C", "enthalpy_of_homolysis_kj_per_mol": 235.8}
{"bond": "C-O", "radicals_formed": "C=C[CH]P(C)C + CC([O])=O", "enthalpy_of_homolysis_kj_per_mol": 301.6}
{"bond": "C-P", "radicals_formed": "C=CC(OC(C)=O)[P]C + [CH3] (methyl radical)", "enthalpy_of_homolysis_kj_per_mol": 315.4}
{"bond": "C-H", "radicals_formed": "C=C[C](OC(C)=O)P(C)C + [H] (hydrogen atom)", "enthalpy_of_homolysis_kj_per_mol": 353.4}
{"bond": "C-O", "radicals_formed": "C=CC([O])P(C)C + C[C]=O (acetyl radical)", "enthalpy_of_homolysis_kj_per_mol": 375.5}
{"bond": "C-C", "radicals_formed": "C=CC(O[C]=O)P(C)C + [CH3] (methyl radical)", "enthalpy_of_homolysis_kj_per_mol": 392.9}
{"bond": "C-C", "radicals_formed": "[CH]=C (vinyl radical) + CC(=O)O[CH]P(C)C", "enthalpy_of_homolysis_kj_per_mol": 403.8}
{"bond": "C-H", "radicals_formed": "[CH2]P(C)C(C=C)OC(C)=O + [H] (hydrogen atom)", "enthalpy_of_homolysis_kj_per_mol": 411.0}
{"bond": "C-H", "radicals_formed": "[CH2]C(=O)OC(C=C)P(C)C + [H] (hydrogen atom)", "enthalpy_of_homolysis_kj_per_mol": 413.3}
{"bond": "C-H", "radicals_formed": "C=[C]C(OC(C)=O)P(C)C + [H] (hydrogen atom)", "enthalpy_of_homolysis_kj_per_mol": 457.6}
{"bond": "C-H", "radicals_formed": "[CH]=CC(OC(C)=O)P(C)C + [H] (hydrogen atom)", "enthalpy_of_homolysis_kj_per_mol": 469.0}

**COCC(=O)CP(C)(C)=O**

{"bond": "C-O", "radicals_formed": "C[O] (methoxy radical) + [CH2]C(=O)CP(C)(C)=O", "enthalpy_of_homolysis_kj_per_mol": 329.4}
{"bond": "C-P", "radicals_formed": "[CH2]C(=O)COC + C[P](C)=O", "enthalpy_of_homolysis_kj_per_mol": 336.6}
{"bond": "C-C", "radicals_formed": "[CH2]OC + CP(C)(=O)C[C]=O", "enthalpy_of_homolysis_kj_per_mol": 340.6}
{"bond": "C-O", "radicals_formed": "[CH3] (methyl radical) + CP(C)(=O)CC(=O)C[O]", "enthalpy_of_homolysis_kj_per_mol": 346.1}
{"bond": "C-H", "radicals_formed": "CO[CH]C(=O)CP(C)(C)=O + [H] (hydrogen atom)", "enthalpy_of_homolysis_kj_per_mol": 351.5}
{"bond": "C-C", "radicals_formed": "COC[C]=O + [CH2]P(C)(C)=O", "enthalpy_of_homolysis_kj_per_mol": 359.4}
{"bond": "C-P", "radicals_formed": "COCC(=O)C[P](C)=O + [CH3] (methyl radical)", "enthalpy_of_homolysis_kj_per_mol": 361.7}
{"bond": "C-H", "radicals_formed": "COCC(=O)[CH]P(C)(C)=O + [H] (hydrogen atom)", "enthalpy_of_homolysis_kj_per_mol": 404.6}
{"bond": "C-H", "radicals_formed": "[CH2]OCC(=O)CP(C)(C)=O + [H] (hydrogen atom)", "enthalpy_of_homolysis_kj_per_mol": 407.1}
{"bond": "C-H", "radicals_formed": "[CH2]P(C)(=O)CC(=O)COC + [H] (hydrogen atom)", "enthalpy_of_homolysis_kj_per_mol": 431.1}